## Acidities, calculated (isolated molecules, 298.15 K, from a machine-learned potential, ±0.5 kcal/mol)

### CC=CC(C=O)C(C)=O

ion formed	atom	deprotonation enthalpy (kcal/mol)
CC=C[C-](C=O)C(C)=O	C	332.1
[CH2-]C(=O)C(C=O)C=CC	C	355.7

### C#Cc1ccnc2cc(C=NO)ccc12

ion formed	atom	deprotonation enthalpy (kcal/mol)
C#Cc1ccnc2cc(C=N[O-])ccc12	O	346.1
[C-]#Cc1ccnc2cc(C=NO)ccc12	C	358.6

### CC(=O)OCC(C)c1ccccc1

ion formed	atom	deprotonation enthalpy (kcal/mol)
[CH2-]C(=O)OCC(C)c1ccccc1	C	367.9

### CC(=O)NC=C=C[SiH3]

ion formed	atom	deprotonation enthalpy (kcal/mol)
CC(=O)[N-]C=C=C[SiH3]	N	347.3
[CH2-]C(=O)NC=C=C[SiH3]	C	366.3

### NC(F)C(=O)NCC(=O)O

ion formed	atom	deprotonation enthalpy (kcal/mol)
NC(F)C(=O)NCC(=O)[O-]	O	329.3
NC(F)C(=O)[N-]CC(=O)O	N	331.5
NC(F)C(=O)N[CH-]C(=O)O	C	353.9

### CC(C)(C)CC(=O)CC(N)=O

ion formed	atom	deprotonation enthalpy (kcal/mol)
CC(C)(C)CC(=O)[CH-]C(N)=O	C	338.6
CC(C)(C)[CH-]C(=O)CC(N)=O	C	348.2
CC(C)(C)CC(=O)CC([NH-])=O	N	353.0